## Interaction energies of C[C@@H](Br)P(C)C and C#C, P···C (calculated, isolated molecules, molecules kept rigid in the shapes that they have in contact, zero with the same shapes far apart, machine-learned potential, ±0.4 kJ/mol)

distance (Å): interaction energy (kJ/mol)
- 3.31: -6.5
- 3.51: -10.7
- 3.71: -11.6
- 3.91: -11.1
- 4.11: -9.8
- 4.41: -7.8
- 4.71: -5.9
- 5.21: -3.7
- 5.71: -2.3
- 6.71: -1.0
- 7.71: -0.5
- 9.71: -0.2